Enthalpies of isomers, computed (gas phase, 298.15 K)

C8H15NOS (±0.2 kcal/mol)

| isomer | enthalpy above the lowest of these (kcal/mol) |
| --- | --- |
| CN(C)/C=C/[C@@H]1C[C@H]1[S@](C)=O | 0.0 |
| CN(C)/C=C/[C@@H]1C[C@H]1[S@@](C)=O | 0.0 |
| CN(C)/C=C/[C@@H]1C[C@@H]1[S@](C)=O | 0.8 |
| CN(C)/C=C\[C@@H]1C[C@@H]1[S@@](C)=O | 3.2 |

C14H14N2O2 (±0.8 kcal/mol)

| isomer | enthalpy above the lowest of these (kcal/mol) |
| --- | --- |
| O=C(N[C@@H]1CCCO1)c1nccc2ccccc12 | 0.0 |
| Cc1cccc(C(=O)Oc2ccccn2)c1CN | 5.8 |